# Computed conformers (gas phase, atoms numbered as in the SMILES, hydrogens last, machine-learned potential, ±0.4 kJ/mol)

## C=CCC/C(O)=C\[N+](=O)[O-]

| conformer | shape | relative energy (kJ/mol) |
| --- | --- | --- |
| 1 | C1-C2-C3-C4 119°; C2-C3-C4-C5 -58°; C3-C4-C5-O6 98°; C4-C5-O6-H18 -175°; C5-C7-N8-O9 -176° | 0.0 |
| 2 | C1-C2-C3-C4 -115°; C2-C3-C4-C5 66°; C3-C4-C5-O6 78°; C4-C5-O6-H18 -176°; C5-C7-N8-O9 179° | 0.1 |
| 3 | C1-C2-C3-C4 118°; C2-C3-C4-C5 -179°; C3-C4-C5-O6 92°; C4-C5-O6-H18 -177°; C5-C7-N8-O9 9° | 0.2 |
| 4 | C1-C2-C3-C4 -1°; C2-C3-C4-C5 -176°; C3-C4-C5-O6 92°; C4-C5-O6-H18 -177°; C5-C7-N8-O9 -173° | 1.7 |

## NC[C@@H]1CCC=C1C(=O)O

| conformer | shape | relative energy (kJ/mol) |
| --- | --- | --- |
| 1 | H11-N1-C2-C3 71°; N1-C2-C3-C4 -166°; C6-C7-C8-O9 -2°; C7-C8-O10-H21 6°; hydrogen bond O10-H···N1 1.72 Å | 0.0 |
| 2 | H11-N1-C2-C3 -162°; N1-C2-C3-C4 -173°; C6-C7-C8-O9 25°; C7-C8-O10-H21 9°; hydrogen bond O10-H···N1 1.74 Å | 0.5 |
| 3 | H11-N1-C2-C3 174°; N1-C2-C3-C4 -69°; C6-C7-C8-O9 -178°; C7-C8-O10-H21 180° | 2.7 |
| 4 | H11-N1-C2-C3 -61°; N1-C2-C3-C4 55°; C6-C7-C8-O9 -180°; C7-C8-O10-H21 180° | 4.3 |
| 5 | H11-N1-C2-C3 -171°; N1-C2-C3-C4 -62°; C6-C7-C8-O9 169°; C7-C8-O10-H21 179° | 6.2 |